Heats of reaction (computed, gas phase, 298.15 K, ±0.6 kcal/mol):

| reaction | reaction enthalpy (kcal/mol) |
| --- | --- |
| N#CCC=C(CF)C1CC1 + Cl (hydrogen chloride) = N#CCCC(Cl)(CF)C1CC1 | -17.5 |
| N#CCC=C(CF)C1CC1 + C=CC=C (1,3-butadiene) = N#CCC1CC=CCC1(CF)C1CC1 | -39.7 |
| N#CCC=C(CF)C1CC1 + [H][H] (hydrogen) = N#CCCC(CF)C1CC1 | -31.1 |
| N#CCC=C(CF)C1CC1 + O (water) = NC(=O)CC=C(CF)C1CC1 | -18.6 |
| [N-]=[N+]=NC(=O)c1ncccc1C1CC1 + ClCl (chlorine) = [N-]=[N+]=NC(=O)c1ncccc1C1(Cl)CC1 + Cl (hydrogen chloride) | -27.1 |
| [N-]=[N+]=NC(=O)c1ncccc1C1CC1 + ClCl (chlorine) = [N-]=[N+]=NC(=O)c1nc(Cl)ccc1C1CC1 + Cl (hydrogen chloride) | -30.2 |
| [N-]=[N+]=NC(=O)c1ncccc1C1CC1 + [H][H] (hydrogen) = NC(=O)c1ncccc1C1CC1 + N#N (nitrogen) | -88.0 |
| [N-]=[N+]=NC(=O)c1ncccc1C1CC1 + [H][H] (hydrogen) = CCCc1cccnc1C(=O)N=[N+]=[N-] | -36.9 |
| Nc1cncs1 + O[N+](=O)[O-] (nitric acid) = Nc1cnc([N+](=O)[O-])s1 + O (water) | -25.6 |
| Nc1cncs1 + O[N+](=O)[O-] (nitric acid) = Nc1scnc1[N+](=O)[O-] + O (water) | -32.3 |
| Nc1cncs1 + ClCl (chlorine) = Nc1cnc(Cl)s1 + Cl (hydrogen chloride) | -27.0 |
| Nc1cncs1 + ClCl (chlorine) = Nc1scnc1Cl + Cl (hydrogen chloride) | -29.4 |